Calculated bond strengths of CC(=O)NC=Cn1nnc2c1C(C(C)C)CCC2 (gas phase, 298.15 K, ±0.7 kcal/mol)

bond: radicals formed | bond dissociation enthalpy (kcal/mol)
C-N: CC([NH])=O + [CH]=Cn1nnc2c1C(C(C)C)CCC2 | 116.1
C-H: CC(=O)N[C]=Cn1nnc2c1C(C(C)C)CCC2 + hydrogen atom ([H]) | 114.6
C-H: CC(=O)NC=[C]n1nnc2c1C(C(C)C)CCC2 + hydrogen atom ([H]) | 113.7
C-N: [CH]=CNC(C)=O + CC(C)C1CCCC2=C1[N]N=N2 | 105.4
C-H: [CH2]C(C)C1CCCc2nnn(C=CNC(C)=O)c21 + hydrogen atom ([H]) | 101.5
C-H: [CH2]C(=O)NC=Cn1nnc2c1C(C(C)C)CCC2 + hydrogen atom ([H]) | 97.7
C-H: CC(=O)NC=Cn1nnc2c1C(C(C)C)C[CH]C2 + hydrogen atom ([H]) | 97.6
C-H: CC(=O)NC=Cn1nnc2c1C(C(C)C)[CH]CC2 + hydrogen atom ([H]) | 97.5
N-H: CC(=O)[N]C=Cn1nnc2c1C(C(C)C)CCC2 + hydrogen atom ([H]) | 96.9
C-H: C[C](C)C1CCCc2nnn(C=CNC(C)=O)c21 + hydrogen atom ([H]) | 94.1
C-C: methyl radical ([CH3]) + CC(C)C1CCCc2nnn(C=CN[C]=O)c21 | 90.5
C-H: CC(=O)NC=Cn1nnc2c1C(C(C)C)CC[CH]2 + hydrogen atom ([H]) | 88.8
C-H: CC(=O)NC=Cn1nnc2c1[C](C(C)C)CCC2 + hydrogen atom ([H]) | 86.3
C-C: C[CH]C1CCCc2nnn(C=CNC(C)=O)c21 + methyl radical ([CH3]) | 86.2
C-N: acetyl radical (C[C]=O) + CC(C)C1CCCc2nnn(C=C[NH])c21 | 83.9
C-C: CC(=O)NC=Cn1nnc2c1[CH]CCC2 + isopropyl radical (C[CH]C) | 73.0